Conformers of O=C(OCOc1nnco1)c1cccnc1, calculated (isolated molecules, atoms numbered as in the SMILES, hydrogens last, machine-learned potential, ±0.4 kJ/mol)

conformer  shape                                                                                     relative energy (kJ/mol)
1          O1-C2-O3-C4 4°; C2-O3-C4-O5 84°; O3-C4-O5-C6 75°; C4-O5-C6-N7 2°; O1-C2-C11-C12 -176°     0.00
2          O1-C2-O3-C4 4°; C2-O3-C4-O5 83°; O3-C4-O5-C6 77°; C4-O5-C6-N7 3°; O1-C2-C11-C12 3°        0.45
3          O1-C2-O3-C4 2°; C2-O3-C4-O5 83°; O3-C4-O5-C6 -180°; C4-O5-C6-N7 -3°; O1-C2-C11-C12 1°     3.78
4          O1-C2-O3-C4 -4°; C2-O3-C4-O5 -178°; O3-C4-O5-C6 78°; C4-O5-C6-N7 1°; O1-C2-C11-C12 -4°    5.27
5          O1-C2-O3-C4 -4°; C2-O3-C4-O5 -179°; O3-C4-O5-C6 77°; C4-O5-C6-N7 -1°; O1-C2-C11-C12 173°  5.99